Bonds broken and formed (computed, gas phase, 298.15 K, bond dissociation enthalpies in kJ/mol, ±2 kJ/mol)

COC(=O)COCCl + water (O) → methanol (CO) + O=C(O)COCCl: ΔH 21.7 kJ/mol
  broken: C-O in COC(=O)COCCl 376.0, O-H in water (O) 496.4
  formed: C-O in methanol (CO) 384.1, O-H in O=C(O)COCCl 466.6